Calculated acidities (gas phase, 298.15 K, ±0.5 kcal/mol):

C#CCC#CC[N+](=O)[O-]

ion formed                atom  deprotonation enthalpy (kcal/mol)
C#CCC#C[CH-][N+](=O)[O-]  C     339.5
[C-]#CCC#CC[N+](=O)[O-]   C     370.6

CSc1ccnc(O)n1

ion formed        atom  deprotonation enthalpy (kcal/mol)
CSc1ccnc([O-])n1  O     339.7

Nc1ncccc1Br

ion formed       atom  deprotonation enthalpy (kcal/mol)
[NH-]c1ncccc1Br  N     357.0